Calculated geometry (isolated molecules, Å, at the energy minimum)

C1CC[C@@H]2[C@@H](C1)CC[C@@H]2C[C@@H]1C[C@@H]2CCCN[C@@H]2CCCO1, C20H35NO

Rotational constants (GHz): 0.692, 0.112, 0.110

57
C1CC[C@@H]2[C@@H](C1)CC[C@@H]2C[C@@H]1C[C@@H]2CCCN[C@@H]2CCCO1
C -0.222 -1.836 3.183
H -2.662 1.385 -4.925
H -0.204 -1.159 4.040
C 0.537 0.170 0.475
H -1.873 -0.818 2.252
H -3.853 3.476 -3.045
H 5.333 -3.335 1.440
H -0.882 -2.667 3.446
H -2.314 4.202 -1.153
H 5.409 -1.591 1.673
H 5.074 -2.695 3.864
C -0.460 0.297 -0.675
C -4.000 0.688 -3.394
C 2.664 -1.111 1.230
C 2.242 -1.269 2.709
C -1.966 2.607 -2.542
C -3.008 3.015 -3.567
H -0.887 -1.749 1.133
H -1.951 1.266 0.480
H -0.793 3.304 0.497
H 1.809 -0.326 3.036
C 3.564 -2.270 0.793
H 3.660 -3.530 3.246
N 3.397 -1.501 3.591
H -4.896 1.048 -2.879
H 1.109 1.097 0.552
H -4.300 -0.187 -3.972
H 1.166 -3.076 2.102
H -3.415 1.981 -1.142
H 3.957 -0.657 3.616
H 2.973 -3.192 0.772
C 4.244 -2.608 3.162
H 0.104 0.447 -1.601
C -2.953 0.299 -2.347
C 1.509 -0.979 0.238
H 3.904 -2.097 -0.230
H -3.361 -0.452 -1.666
H -0.992 -0.653 -0.787
O -0.127 0.094 1.734
C -3.492 1.782 -4.333
C 1.188 -2.369 2.936
C -0.845 -1.099 2.010
C -0.762 2.827 -0.481
C 4.747 -2.461 1.732
C -1.457 1.434 -0.477
H -2.093 -0.155 -2.849
H 0.292 2.708 -0.741
H 0.958 -1.922 0.190
H -4.277 2.060 -5.038
C -1.459 3.661 -1.569
H -0.795 4.395 -2.025
C -2.515 1.544 -1.595
H -2.612 3.762 -4.258
H 1.493 -2.936 3.816
H 3.259 -0.191 1.176
H -1.104 2.179 -3.073
H 1.937 -0.840 -0.759

C1CC[C@@H]2[C@@H](C1)CC[C@@H]2C[C@H]1C[C@@H]2CCCN[C@H]2CCCO1, C20H35NO

Rotational constants (GHz): 0.505, 0.144, 0.134

57
C1CC[C@@H]2[C@@H](C1)CC[C@@H]2C[C@H]1C[C@@H]2CCCN[C@H]2CCCO1
C 1.573 -1.172 2.256
H 4.958 3.139 1.889
H -2.409 -3.193 -3.744
H -0.578 -2.318 -5.178
C -2.309 -1.208 -0.172
H 2.092 0.745 0.171
H -0.024 2.150 0.020
C -0.848 -1.796 -4.258
C -1.858 0.214 0.167
H 2.965 0.242 3.038
H -0.090 -1.567 3.553
H 1.750 3.676 0.471
C -2.638 -1.425 -2.562
H 1.155 1.827 2.793
C 2.921 3.821 2.281
H 1.145 -1.910 -3.433
H 0.814 4.112 1.882
H 3.301 4.781 1.930
H -2.977 -1.806 -4.664
C -0.542 0.307 0.927
C 2.667 -0.122 2.049
H -2.085 -1.831 0.695
C 0.125 -2.168 -3.142
C 1.633 3.476 1.541
C 0.308 -0.726 2.986
C -2.292 -2.111 -3.870
C -3.986 -1.745 -1.932
H 4.064 2.107 2.974
H -4.827 -1.285 -2.450
H -1.740 -2.903 -1.346
H -4.248 -0.240 -0.395
H 0.218 -0.262 0.393
C -0.090 1.753 1.040
H -0.762 -0.725 -4.466
N 3.661 1.804 0.971
H 3.543 -0.616 1.629
H 3.620 2.334 0.110
H -4.376 -1.873 0.223
H -4.137 -2.827 -1.955
H 2.711 3.936 3.346
O -0.790 -0.302 2.185
H 0.463 -1.823 -1.041
H -0.102 -0.407 -1.922
H 2.018 -1.956 2.873
C -0.229 -1.489 -1.817
C 2.385 1.096 1.165
H -2.568 -0.338 -2.711
H 0.564 0.056 3.709
H -0.872 2.322 1.550
C 3.973 2.711 2.071
H 0.103 -3.253 -2.998
H 1.308 -1.662 1.316
H -2.617 0.682 0.801
C 1.255 2.007 1.719
H -1.794 0.818 -0.743
C -1.670 -1.810 -1.444
C -3.834 -1.246 -0.484

C1CC[C@@H]2[C@@H](C1)CC[C@H]2C[C@@H]1C[C@@H]2CCCN[C@@H]2CCCO1, C20H35NO

Rotational constants (GHz): 0.735, 0.112, 0.101

57
C1CC[C@@H]2[C@@H](C1)CC[C@H]2C[C@@H]1C[C@@H]2CCCN[C@@H]2CCCO1
C -4.161 -3.637 0.102
C 0.904 5.633 0.693
H 0.148 3.135 1.635
C 0.061 -4.153 -0.043
H 2.834 6.214 1.470
H -1.746 -2.714 -1.450
H -3.695 -4.239 -1.899
H -1.748 -0.034 -0.372
H 2.710 -0.791 -0.806
H 1.282 -2.479 0.742
H -0.924 -1.757 1.299
C 3.392 1.223 -0.515
H 2.885 5.400 -0.095
C -3.288 -2.371 0.024
C -0.726 -0.427 -0.363
C 0.614 3.115 0.644
H -3.298 -1.858 0.990
H -0.784 4.558 -0.132
N 2.575 4.160 1.622
H 3.550 4.044 1.868
H -4.395 -5.521 -0.938
H 2.379 2.957 -1.295
H -5.207 -3.383 -0.069
H -4.106 -4.062 1.107
H -1.770 -5.500 -1.482
H 0.546 -4.754 0.725
H 0.304 -4.609 -1.005
H -0.403 -0.468 -1.409
C -0.744 -1.833 0.218
C 0.131 0.574 0.407
H 3.979 0.959 0.369
C 2.278 0.201 -0.657
H 2.274 2.132 1.568
C 0.299 4.446 -0.045
C 2.125 2.970 0.889
H 4.054 1.117 -1.379
H 3.826 3.308 -0.390
C -3.694 -4.687 -0.903
H 0.732 6.556 0.137
O 1.487 0.147 0.519
C 2.935 2.675 -0.396
H 0.435 5.738 1.673
H -0.213 0.584 1.446
H -2.341 -6.082 0.069
C 0.525 -2.674 -0.014
C -1.462 -4.109 0.135
C -2.279 -5.194 -0.564
H 1.668 0.421 -1.537
H 0.691 4.423 -1.067
C -1.848 -2.718 -0.356
H -3.712 -1.676 -0.704
H -1.087 2.186 -0.237
H 0.963 -2.401 -0.976
H 0.357 2.004 -1.189
H -1.686 -4.134 1.208
C -0.016 1.981 -0.160
C 2.391 5.405 0.889

C1CC[C@@H]2[C@@H](C1)CC[C@H]2C[C@H]1C[C@@H]2CCCN[C@H]2CCCO1, C20H35NO

Rotational constants (GHz): 0.489, 0.142, 0.138

57
C1CC[C@@H]2[C@@H](C1)CC[C@H]2C[C@H]1C[C@@H]2CCCN[C@H]2CCCO1
H -1.782 -2.381 -3.965
C -0.131 -0.509 -2.326
C 2.784 3.211 2.542
H 0.817 2.245 4.514
H -0.364 -2.618 -4.984
C -2.643 1.711 1.069
C 1.621 3.726 3.370
H 1.955 4.116 4.331
H -0.905 0.706 3.851
H -1.146 0.060 0.265
H -1.016 -3.778 0.219
H -2.850 1.695 3.162
H -1.739 2.921 2.602
H 1.186 0.445 0.141
H 1.281 0.845 2.745
H -1.479 -4.362 -2.327
H 0.123 -1.613 0.405
H 0.918 -0.245 -2.168
C -0.369 -0.728 -3.850
C -0.851 0.975 2.793
C 0.576 1.346 0.026
H -0.822 1.531 -2.352
H 1.057 -2.814 -2.975
C -1.016 0.613 -1.791
C -0.396 -4.294 -2.472
H 3.250 2.379 3.075
H -3.477 2.403 0.957
C 0.044 -3.719 -0.047
H 0.607 -4.009 0.842
H -0.137 -4.976 -3.284
C -0.859 0.940 -0.313
H 2.887 1.937 0.799
H 0.128 3.115 1.128
C 0.324 -4.699 -1.185
H 3.548 3.979 2.419
N 0.626 2.682 3.623
H 2.323 3.558 0.455
H -0.904 0.031 2.247
C -0.032 -2.865 -2.827
O -1.772 1.990 -0.012
H 1.144 4.557 2.842
H 0.984 1.877 -0.841
H 1.447 -2.170 -0.605
C 0.371 -2.273 -0.428
C -0.702 -2.219 -4.028
H -1.456 -1.992 -1.506
H -2.064 0.351 -1.970
H 1.401 -4.724 -1.377
H -1.168 -0.085 -4.219
H 0.530 -0.473 -4.412
C -0.377 -1.893 -1.698
C -2.039 1.882 2.454
C 0.520 1.629 2.598
H -3.040 0.693 0.959
C 0.794 2.256 1.232
C 2.258 2.745 1.181
H 0.034 -5.707 -0.887